Bond lengths and angles (computed, gas phase, atoms numbered as in the SMILES, hydrogens last)

**CC[C@]1(F)CNc2nscc2C1**

bond	length (Å)
C1-C2	1.521
C2-C3	1.518
C3-F4	1.399
C3-C5	1.526
C5-N6	1.452
N6-C7	1.380
C7:N8	1.316
N8:S9	1.650
S9:C10	1.702
C10:C11	1.366
C11-C12	1.502
C12-C3	1.524
C11:C7	1.431

angle	value (degrees)
C1-C2-C3	114.4
C2-C3-F4	108.0
C2-C3-C5	113.9
C2-C3-C12	111.7
F4-C3-C5	105.9
F4-C3-C12	107.5
C5-C3-C12	109.5
C3-C5-N6	109.0
C5-N6-C7	115.8
N6-C7-N8	121.9
N6-C7-C11	120.8
N8-C7-C11	117.2
C7-N8-S9	108.6
N8-S9-C10	95.4

**CC[C@]1(F)S[C@H](F)[C@@H](N(B(O)O)c2ccc(C)nn2)[C@H]1SC**

bond	length (Å)
C1-C2	1.523
C2-C3	1.522
C3-F4	1.379
C3-S5	1.838
S5-C6	1.809
C6-F7	1.393
C6-C8	1.517
C8-N9	1.461
N9-B10	1.458
B10-O11	1.366
B10-O12	1.361
N9-C13	1.398
C13:C14	1.412
C14:C15	1.365
C15:C16	1.407
C16-C17	1.497
C16:N18	1.322
N18:N19	1.342
C8-C20	1.537
C20-S21	1.815
S21-C22	1.805
C20-C3	1.535
N19:C13	1.328

angle	value (degrees)
C1-C2-C3	113.6
C2-C3-F4	107.2
C2-C3-S5	111.3
C2-C3-C20	113.7
F4-C3-S5	107.5
F4-C3-C20	111.4
S5-C3-C20	105.5
C3-S5-C6	93.7
S5-C6-F7	110.6
S5-C6-C8	105.4
F7-C6-C8	110.4
C6-C8-N9	115.5
C6-C8-C20	104.0
N9-C8-C20	114.6

**CC[C@]1(F)S[C@H](F)[C@@H](N(B(O)O)c2ccc(C)nn2)[C@@H]1SC**

bond	length (Å)
C1-C2	1.521
C2-C3	1.515
C3-F4	1.390
C3-S5	1.836
S5-C6	1.803
C6-F7	1.386
C6-C8	1.531
C8-N9	1.456
N9-B10	1.462
B10-O11	1.373
B10-O12	1.346
N9-C13	1.397
C13:C14	1.411
C14:C15	1.367
C15:C16	1.404
C16-C17	1.496
C16:N18	1.323
N18:N19	1.334
C8-C20	1.530
C20-S21	1.805
S21-C22	1.803
C20-C3	1.530
N19:C13	1.332

angle	value (degrees)
C1-C2-C3	113.3
C2-C3-F4	107.3
C2-C3-S5	113.2
C2-C3-C20	116.8
F4-C3-S5	106.9
F4-C3-C20	108.2
S5-C3-C20	104.0
C3-S5-C6	94.8
S5-C6-F7	110.8
S5-C6-C8	107.6
F7-C6-C8	108.2
C6-C8-N9	112.8
C6-C8-C20	107.8
N9-C8-C20	116.0

**CC[C@]1(F)SCC[C@H](Cl)[C@H]1NC[C@H]1c2ccccc2CC[C@@H]1SC**

bond	length (Å)
C1-C2	1.523
C2-C3	1.525
C3-F4	1.407
C3-S5	1.802
S5-C6	1.803
C6-C7	1.518
C7-C8	1.517
C8-Cl9	1.796
C8-C10	1.531
C10-N11	1.457
N11-C12	1.452
C12-C13	1.535
C13-C14	1.509
C14:C15	1.394
C15:C16	1.392
C16:C17	1.390
C17:C18	1.392
C18:C19	1.392
C19-C20	1.503
C20-C21	1.528
C21-C22	1.531
C22-S23	1.815
S23-C24	1.800
C10-C3	1.540
C22-C13	1.552
C19:C14	1.401

angle	value (degrees)
C1-C2-C3	115.5
C2-C3-F4	106.1
C2-C3-S5	107.8
C2-C3-C10	114.5
F4-C3-S5	108.6
F4-C3-C10	105.7
S5-C3-C10	113.7
C3-S5-C6	98.9
S5-C6-C7	111.4
C6-C7-C8	111.0
C7-C8-Cl9	108.1
C7-C8-C10	115.4
Cl9-C8-C10	108.1
C8-C10-N11	109.3

**CC[C@]1(F)SCC[C@H](Cl)[C@H]1NC[C@@H]1c2ccccc2CC[C@H]1SC**

bond	length (Å)
C1-C2	1.522
C2-C3	1.519
C3-F4	1.399
C3-S5	1.808
S5-C6	1.804
C6-C7	1.519
C7-C8	1.517
C8-Cl9	1.803
C8-C10	1.528
C10-N11	1.454
N11-C12	1.458
C12-C13	1.531
C13-C14	1.518
C14:C15	1.397
C15:C16	1.387
C16:C17	1.392
C17:C18	1.387
C18:C19	1.396
C19-C20	1.505
C20-C21	1.523
C21-C22	1.520
C22-S23	1.814
S23-C24	1.800
C10-C3	1.545
C22-C13	1.540
C19:C14	1.396

angle	value (degrees)
C1-C2-C3	113.9
C2-C3-F4	108.4
C2-C3-S5	109.2
C2-C3-C10	111.8
F4-C3-S5	108.8
F4-C3-C10	106.5
S5-C3-C10	112.0
C3-S5-C6	98.0
S5-C6-C7	112.2
C6-C7-C8	111.3
C7-C8-Cl9	108.2
C7-C8-C10	114.5
Cl9-C8-C10	109.1
C8-C10-N11	111.8

**CC[C@]1(F)SCC[C@H](Cl)[C@@H]1NC[C@@H]1c2ccccc2CC[C@H]1SC**

bond	length (Å)
C1-C2	1.523
C2-C3	1.520
C3-F4	1.404
C3-S5	1.805
S5-C6	1.807
C6-C7	1.521
C7-C8	1.518
C8-Cl9	1.796
C8-C10	1.535
C10-N11	1.445
N11-C12	1.456
C12-C13	1.533
C13-C14	1.523
C14:C15	1.400
C15:C16	1.387
C16:C17	1.392
C17:C18	1.386
C18:C19	1.397
C19-C20	1.506
C20-C21	1.521
C21-C22	1.519
C22-S23	1.815
S23-C24	1.801
C10-C3	1.541
C22-C13	1.534
C19:C14	1.398

angle	value (degrees)
C1-C2-C3	113.9
C2-C3-F4	107.7
C2-C3-S5	107.4
C2-C3-C10	114.3
F4-C3-S5	109.1
F4-C3-C10	106.1
S5-C3-C10	112.1
C3-S5-C6	98.5
S5-C6-C7	112.4
C6-C7-C8	110.7
C7-C8-Cl9	108.9
C7-C8-C10	114.4
Cl9-C8-C10	109.9
C8-C10-N11	116.4